Geometry and vibrations, calculated (isolated molecules, Å, at the energy minimum)

**NC(=O)c1cnc(NC(=O)c2cccc(F)c2C(F)(F)F)nn1, C12H7F4N5O2**

Vibrational wavenumbers, cm⁻¹: 14, 25, 37, 52, 63, 75, 82, 116, 130, 161, 192, 196, 225, 261, 267, 295, 319, 321, 342, 357, 395, 415, 464, 485, 508, 517, 539, 545, 566, 595, 602, 622, 639, 658, 684, 694, 722, 758, 764, 771, 797, 812, 824, 834, 915, 916, 972, 996, 1000, 1062, 1065, 1092, 1110, 1126, 1163, 1182, 1189, 1197, 1224, 1281, 1294, 1324, 1337, 1339, 1354, 1428, 1436, 1502, 1522, 1542, 1575, 1612, 1616, 1642, 1660, 1761, 1769, 3197, 3208, 3211, 3225, 3584, 3598, 3743
Zero-point energy: 512.7 kJ/mol
Entropy at 298.15 K (vibrations below 60 cm^-1 counted as 60): 605.1 J/(mol K)
Rotational constants (GHz): 0.418, 0.171, 0.158

30
NC(=O)c1cnc(NC(=O)c2cccc(F)c2C(F)(F)F)nn1 C12H7F4N5O2
N -4.67 -2.71 -0.78
C -3.38 -2.60 -1.13
O -2.79 -3.34 -1.90
C -2.65 -1.46 -0.47
C -1.30 -1.25 -0.71
N -0.66 -0.25 -0.15
C -1.41 0.51 0.65
N -0.86 1.59 1.30
C 0.44 2.07 1.35
O 0.70 2.98 2.10
C 1.47 1.56 0.38
C 1.67 2.35 -0.75
C 2.65 2.02 -1.67
C 3.46 0.91 -1.47
C 3.25 0.15 -0.34
F 4.03 -0.93 -0.14
C 2.27 0.44 0.60
C 2.11 -0.49 1.77
F 1.09 -0.11 2.56
F 3.20 -0.53 2.53
F 1.85 -1.74 1.38
N -2.72 0.35 0.92
N -3.33 -0.66 0.34
H -5.08 -2.05 -0.14
H -5.22 -3.45 -1.19
H -0.75 -1.92 -1.37
H -1.48 2.06 1.94
H 1.06 3.23 -0.89
H 2.80 2.64 -2.54
H 4.24 0.63 -2.17

**C=C[C@H]1CCC[C@H](Oc2nnc[nH]2)C1, C10H15N3O**

Vibrational wavenumbers, cm⁻¹: 35, 50, 82, 89, 121, 173, 234, 264, 284, 308, 351, 385, 440, 474, 477, 496, 514, 655, 667, 677, 727, 773, 800, 821, 849, 875, 903, 912, 935, 954, 964, 991, 1009, 1020, 1024, 1058, 1069, 1075, 1096, 1110, 1130, 1170, 1179, 1235, 1250, 1265, 1292, 1300, 1324, 1338, 1363, 1373, 1385, 1389, 1394, 1403, 1403, 1464, 1470, 1480, 1487, 1496, 1505, 1554, 1620, 1693, 3008, 3023, 3034, 3039, 3041, 3077, 3086, 3089, 3095, 3106, 3127, 3143, 3234, 3277, 3681
Zero-point energy: 650.5 kJ/mol
Entropy at 298.15 K (vibrations below 60 cm^-1 counted as 60): 467.6 J/(mol K)
Rotational constants (GHz): 1.086, 0.451, 0.367

29
C=C[C@H]1CCC[C@H](Oc2nnc[nH]2)C1 C10H15N3O
C -0.52 -0.86 3.46
C -0.61 0.23 2.70
C -0.73 0.21 1.21
C -2.03 0.88 0.75
C -2.14 0.91 -0.77
C -0.94 1.60 -1.40
C 0.37 0.98 -0.95
O 0.38 -0.37 -1.51
C 1.57 -0.95 -1.55
N 2.73 -0.46 -1.22
N 3.66 -1.48 -1.46
C 3.01 -2.50 -1.91
N 1.67 -2.23 -1.99
C 0.47 0.91 0.57
H -0.53 -1.85 3.03
H -0.43 -0.79 4.54
H -0.59 1.21 3.16
H -0.75 -0.83 0.87
H -2.05 1.91 1.14
H -2.88 0.37 1.19
H -2.21 -0.12 -1.14
H -3.06 1.42 -1.07
H -1.00 1.57 -2.49
H -0.92 2.65 -1.10
H 1.22 1.51 -1.36
H 3.44 -3.45 -2.19
H 0.92 -2.82 -2.30
H 0.53 1.94 0.94
H 1.40 0.42 0.84

**C=C[C@H]1CCC[C@@H](Oc2nnc[nH]2)C1, C10H15N3O**

Vibrational wavenumbers, cm⁻¹: 41, 52, 76, 80, 126, 187, 224, 263, 290, 306, 332, 369, 401, 467, 479, 486, 517, 603, 667, 680, 727, 762, 803, 821, 863, 891, 909, 937, 944, 956, 971, 993, 1018, 1020, 1040, 1058, 1070, 1090, 1096, 1117, 1141, 1173, 1195, 1240, 1250, 1275, 1290, 1297, 1321, 1327, 1354, 1368, 1379, 1385, 1388, 1404, 1412, 1466, 1472, 1490, 1491, 1498, 1512, 1555, 1620, 1693, 3011, 3019, 3029, 3030, 3034, 3064, 3081, 3088, 3093, 3110, 3130, 3144, 3234, 3277, 3682
Zero-point energy: 650.5 kJ/mol
Entropy at 298.15 K (vibrations below 60 cm^-1 counted as 60): 470.3 J/(mol K)
Rotational constants (GHz): 1.798, 0.314, 0.288

29
C=C[C@H]1CCC[C@@H](Oc2nnc[nH]2)C1 C10H15N3O
C -0.96 3.81 -1.88
C -0.53 3.18 -0.79
C 0.08 1.81 -0.77
C 1.52 1.85 -0.25
C 2.13 0.46 -0.19
C 1.28 -0.48 0.66
C -0.14 -0.52 0.12
O -0.99 -1.33 0.97
C -0.86 -2.64 0.79
N -0.12 -3.28 -0.07
N -0.37 -4.64 0.13
C -1.24 -4.74 1.10
N -1.59 -3.49 1.56
C -0.76 0.86 0.08
H -0.88 3.34 -2.86
H -1.38 4.80 -1.83
H -0.61 3.67 0.18
H 0.10 1.44 -1.80
H 2.12 2.51 -0.89
H 1.52 2.29 0.75
H 2.21 0.05 -1.20
H 3.14 0.50 0.21
H 1.24 -0.12 1.69
H 1.70 -1.49 0.67
H -0.14 -0.97 -0.88
H -1.63 -5.65 1.49
H -2.23 -3.24 2.28
H -0.84 1.24 1.10
H -1.77 0.79 -0.32